**Conformers (computed, gas phase, atoms numbered as in the SMILES, hydrogens last, from a machine-learned potential, ±0.004 eV)**

CC(=O)O/C=C/C=C\C=C/Cl:

conformer: shape, ΔE (eV)
- 1: C1-C2-O4-C5 -180°; C2-O4-C5-C6 -180°; C5-C6-C7-C8 180°; C7-C8-C9-C10 180°, 0.000
- 2: C1-C2-O4-C5 180°; C2-O4-C5-C6 0°; C5-C6-C7-C8 -180°; C7-C8-C9-C10 180°, 0.128
- 3: C1-C2-O4-C5 -179°; C2-O4-C5-C6 -177°; C5-C6-C7-C8 -38°; C7-C8-C9-C10 171°, 0.129
- 4: C1-C2-O4-C5 179°; C2-O4-C5-C6 178°; C5-C6-C7-C8 -178°; C7-C8-C9-C10 55°, 0.162

CC(=O)C[C@@H](O)CC#N:

- 1: C1-C2-C4-C5 171°; C2-C4-C5-O6 62°; C4-C5-O6-H16 -62°; C4-C5-C7-C8 60°; hydrogen bond O6-H···O3 2.06 Å, 0.000
- 2: C1-C2-C4-C5 -163°; C2-C4-C5-O6 -61°; C4-C5-O6-H16 55°; C4-C5-C7-C8 55°; hydrogen bond O6-H···O3 2.03 Å, 0.022
- 3: C1-C2-C4-C5 174°; C2-C4-C5-O6 62°; C4-C5-O6-H16 -66°; C4-C5-C7-C8 173°; hydrogen bond O6-H···O3 2.10 Å, 0.086
- 4: C1-C2-C4-C5 -180°; C2-C4-C5-O6 168°; C4-C5-O6-H16 63°; C4-C5-C7-C8 -61°, 0.088

18
CC(=O)C[C@@H](O)CC#N conformer 1, 0.000 eV
C -0.5104 -0.5961 -2.6984
C 0.3762 -0.4614 -1.4936
O 1.5350 -0.8279 -1.5048
C -0.2433 0.1573 -0.2606
C 0.6531 0.0501 0.9621
O 1.8702 0.7382 0.7750
C 0.0163 0.6907 2.1911
C -1.2525 0.0560 2.5381
N -2.2580 -0.4650 2.7699
H -1.2912 -1.3278 -2.4883
H -1.0066 0.3514 -2.9073
H 0.0709 -0.9168 -3.5565
H -1.2124 -0.3141 -0.0783
H -0.4422 1.2110 -0.4809
H 0.8416 -1.0078 1.1710
H 2.3027 0.3020 0.0319
H -0.1528 1.7499 1.9983
H 0.7035 0.6103 3.0313

18
CC(=O)C[C@@H](O)CC#N conformer 2, 0.022 eV
C 1.8899 -0.3668 -1.6764
C 0.6468 -0.6859 -0.8984
O 0.4408 -1.7966 -0.4456
C -0.3455 0.4404 -0.7108
C -1.3635 0.1968 0.3980
O -2.1557 -0.9404 0.1498
C -0.7117 0.0782 1.7866
C 0.1086 1.2449 2.1030
N 0.7635 2.1794 2.2913
H 2.4941 0.3383 -1.1039
H 2.4578 -1.2722 -1.8638
H 1.6314 0.1215 -2.6160
H 0.1951 1.3739 -0.5439
H -0.8801 0.5546 -1.6577
H -2.0493 1.0435 0.4194
H -1.5385 -1.6691 0.0092
H -0.0875 -0.8137 1.8258
H -1.4960 -0.0268 2.5335

18
CC(=O)C[C@@H](O)CC#N conformer 3, 0.086 eV
C 1.9174 -0.6961 -2.1471
C 0.5962 -0.6338 -1.4336
O -0.4143 -1.1071 -1.9124
C 0.5851 0.0449 -0.0803
C -0.8173 0.1904 0.4888
O -1.4171 -1.0668 0.7014
C -0.7713 0.8840 1.8432
C -2.1075 1.1861 2.3537
N -3.1599 1.4546 2.7481
H 2.2739 0.3140 -2.3504
H 2.6602 -1.1775 -1.5106
H 1.8122 -1.2444 -3.0774
H 1.0729 1.0186 -0.1778
H 1.2026 -0.5502 0.5994
H -1.4209 0.7876 -0.2014
H -1.5372 -1.4569 -0.1710
H -0.2132 1.8173 1.7716
H -0.2616 0.2352 2.5559

18
CC(=O)C[C@@H](O)CC#N conformer 4, 0.088 eV
C -2.0616 -1.7370 -0.4580
C -1.3194 -0.4288 -0.4843
O -1.5210 0.4080 -1.3388
C -0.3164 -0.2055 0.6267
C 0.4000 1.1339 0.5653
O 1.1073 1.3804 1.7652
C 1.3280 1.2589 -0.6485
C 2.3744 0.2393 -0.5913
N 3.1668 -0.5940 -0.4651
H -2.6661 -1.7954 0.4475
H -2.7007 -1.8167 -1.3314
H -1.3579 -2.5686 -0.4301
H -0.8445 -0.2752 1.5803
H 0.4052 -1.0290 0.6197
H -0.3367 1.9306 0.4886
H 1.7902 0.7094 1.8620
H 1.7960 2.2415 -0.6403
H 0.7564 1.1480 -1.5677

Cc1c(SCNN)nc(Cl)c(N(C)C)c1C[C@@H](O)CCC(=O)CF:

- 1: C2-C3-S4-C5 180°; C3-S4-C5-N6 -71°; S4-C5-N6-N7 -55°; C5-N6-N7-H31 36°; C9-C11-N12-C13 52°, 0.000
- 2: C2-C3-S4-C5 -175°; C3-S4-C5-N6 -74°; S4-C5-N6-N7 -60°; C5-N6-N7-H31 84°; C9-C11-N12-C13 82°, 0.076
- 3: C2-C3-S4-C5 -175°; C3-S4-C5-N6 -72°; S4-C5-N6-N7 -59°; C5-N6-N7-H31 83°; C9-C11-N12-C13 62°, 0.139
- 4: C2-C3-S4-C5 171°; C3-S4-C5-N6 -77°; S4-C5-N6-N7 -179°; C5-N6-N7-H31 33°; C9-C11-N12-C13 53°, 0.224
- 5: C2-C3-S4-C5 176°; C3-S4-C5-N6 99°; S4-C5-N6-N7 -58°; C5-N6-N7-H31 -75°; C9-C11-N12-C13 -71°, 0.236

C1COC[C@@H]2CC[C@@H]2C1:

- 1: differs in other angles, 0.000
- 2: differs in other angles, 0.032
- 3: differs in other angles, 0.047
- 4: differs in other angles, 0.153
- 5: differs in other angles, 0.210

CS(=O)(=O)CNS(=O)(=O)CO:

- 1: C1-S2-C5-N6 -177°; S2-C5-N6-S7 126°; C5-N6-S7-O8 20°; N6-S7-C10-O11 64°; S7-C10-O11-H20 -77°; hydrogen bond O11-H···O3 1.86 Å, 0.000
- 2: C1-S2-C5-N6 70°; S2-C5-N6-S7 -104°; C5-N6-S7-O8 10°; N6-S7-C10-O11 65°; S7-C10-O11-H20 63°, 0.004
- 3: C1-S2-C5-N6 68°; S2-C5-N6-S7 -101°; C5-N6-S7-O8 137°; N6-S7-C10-O11 -65°; S7-C10-O11-H20 -60°, 0.016
- 4: C1-S2-C5-N6 124°; S2-C5-N6-S7 -101°; C5-N6-S7-O8 -176°; N6-S7-C10-O11 -78°; S7-C10-O11-H20 -54°, 0.084

C=C(CO/C=C/Cc1ccccc1)C(=O)OC:

- 1: C1-C2-C3-O4 1°; C2-C3-O4-C5 -179°; C3-O4-C5-C6 0°; C5-C6-C7-C8 -117°; C6-C7-C8-C9 57°, 0.000
- 2: C1-C2-C3-O4 7°; C2-C3-O4-C5 80°; C3-O4-C5-C6 -3°; C5-C6-C7-C8 120°; C6-C7-C8-C9 -37°, 0.003
- 3: C1-C2-C3-O4 -2°; C2-C3-O4-C5 180°; C3-O4-C5-C6 -1°; C5-C6-C7-C8 -3°; C6-C7-C8-C9 91°, 0.016
- 4: C1-C2-C3-O4 4°; C2-C3-O4-C5 81°; C3-O4-C5-C6 -5°; C5-C6-C7-C8 119°; C6-C7-C8-C9 114°, 0.028
- 5: C1-C2-C3-O4 -111°; C2-C3-O4-C5 -177°; C3-O4-C5-C6 -1°; C5-C6-C7-C8 121°; C6-C7-C8-C9 -76°, 0.053